A relaxed molecule, computed positions (Å). Atoms in the order of the SMILES, hydrogens last

NC[SiH2]Br

atom  x (Å)   y (Å)   z (Å)
N1    0.287   -1.427  0.385
C2    0.422   -0.309  -0.550
Si3   -0.747  1.063   -0.076
Br4   -0.255  1.681   1.999
H5    0.538   -1.135  1.321
H6    0.911   -2.182  0.136
H7    1.437   0.094   -0.645
H8    0.121   -0.646  -1.547
H9    -2.148  0.621   -0.080
H10   -0.567  2.239   -0.943

Bonds of each atom but hydrogen, with their lengths:
N1: C2 1.464, H5 1.012, H6 1.011
C2: N1 1.464, Si3 1.864, H7 1.096, H8 1.095
Si3: C2 1.864, Br4 2.220, H9 1.469, H10 1.472
Br4: Si3 2.220

Angles: N1–C2–Si3 110°, C2–Si3–Br4 108°